# Calculated conformers of O=C(NCC(=O)[C@@H]1CCC[C@H](CNc2cnon2)C1)c1nnon1 (gas phase, atoms numbered as in the SMILES, hydrogens last, ±0.1 kcal/mol)

conformer: shape | ΔE (kcal/mol)
1: O1-C2-N3-C4 0°; C2-N3-C4-C5 174°; N3-C4-C5-O6 5°; C4-C5-C7-C8 -148°; C10-C11-C12-N13 173°; C5 on C7 equatorial; C12 on C11 equatorial | 0.00
2: O1-C2-N3-C4 0°; C2-N3-C4-C5 -172°; N3-C4-C5-O6 -10°; C4-C5-C7-C8 173°; C10-C11-C12-N13 178°; C5 on C7 equatorial; C12 on C11 equatorial | 0.18
3: O1-C2-N3-C4 -12°; C2-N3-C4-C5 -70°; N3-C4-C5-O6 -20°; C4-C5-C7-C8 -83°; C10-C11-C12-N13 177°; C5 on C7 equatorial; C12 on C11 equatorial | 1.32
4: O1-C2-N3-C4 13°; C2-N3-C4-C5 74°; N3-C4-C5-O6 11°; C4-C5-C7-C8 -75°; C10-C11-C12-N13 60°; C5 on C7 equatorial; C12 on C11 equatorial | 1.39
5: O1-C2-N3-C4 -3°; C2-N3-C4-C5 -174°; N3-C4-C5-O6 6°; C4-C5-C7-C8 -48°; C10-C11-C12-N13 175°; C5 on C7 equatorial; C12 on C11 equatorial | 1.91